**Conformers (computed, gas phase, atoms numbered as in the SMILES, hydrogens last, from a machine-learned potential, ±0.4 kJ/mol)**

**CC(C)[C@@](N)(O)CS(C)(=O)=O**

conformer,shape,energy above the lowest (kJ/mol)
1,C1-C2-C4-N5 -66°; C2-C4-N5-H19 164°; C2-C4-O6-H21 175°; C2-C4-C7-S8 176°; C4-C7-S8-C9 -91°; hydrogen bond O6-H···O10 2.04 Å,0.0
2,C1-C2-C4-N5 65°; C2-C4-N5-H19 72°; C2-C4-O6-H21 167°; C2-C4-C7-S8 -177°; C4-C7-S8-C9 168°; hydrogen bond N5-H···O11 2.27 Å; hydrogen bond O6-H···O10 1.97 Å,3.2
3,C1-C2-C4-N5 64°; C2-C4-N5-H19 171°; C2-C4-O6-H21 70°; C2-C4-C7-S8 -57°; C4-C7-S8-C9 -158°; hydrogen bond O6-H···O10 1.96 Å,3.4
4,C1-C2-C4-N5 -59°; C2-C4-N5-H19 75°; C2-C4-O6-H21 166°; C2-C4-C7-S8 -176°; C4-C7-S8-C9 -79°; hydrogen bond O6-H···O11 1.88 Å,4.9
5,C1-C2-C4-N5 -174°; C2-C4-N5-H19 69°; C2-C4-O6-H21 168°; C2-C4-C7-S8 -174°; C4-C7-S8-C9 -79°; hydrogen bond O6-H···O11 1.89 Å,4.9

**CC(C)C[C@@](N)(O)CN**

conformer,shape,energy above the lowest (kJ/mol)
1,C1-C2-C4-C5 175°; C2-C4-C5-N6 -50°; C4-C5-N6-H19 176°; C4-C5-O7-H21 160°; C4-C5-C8-N9 -174°; hydrogen bond O7-H···N9 2.18 Å,0.0
2,C1-C2-C4-C5 172°; C2-C4-C5-N6 -49°; C4-C5-N6-H19 73°; C4-C5-O7-H21 156°; C4-C5-C8-N9 -169°; hydrogen bond O7-H···N9 2.07 Å,1.1
3,C1-C2-C4-C5 97°; C2-C4-C5-N6 -59°; C4-C5-N6-H19 175°; C4-C5-O7-H21 83°; C4-C5-C8-N9 -69°; hydrogen bond O7-H···N9 2.13 Å,3.5
4,C1-C2-C4-C5 62°; C2-C4-C5-N6 174°; C4-C5-N6-H19 -39°; C4-C5-O7-H21 -88°; C4-C5-C8-N9 173°; hydrogen bond N6-H···N9 2.29 Å,4.9
5,C1-C2-C4-C5 176°; C2-C4-C5-N6 -154°; C4-C5-N6-H19 174°; C4-C5-O7-H21 167°; C4-C5-C8-N9 -178°; hydrogen bond O7-H···N9 2.25 Å,4.9

**CC(C)C[C@@](N)(O)P(C)C**

conformer,shape,energy above the lowest (kJ/mol)
1,C1-C2-C4-C5 -178°; C2-C4-C5-N6 167°; C4-C5-N6-H20 49°; C4-C5-O7-H22 65°; C4-C5-P8-C9 62°,0.0
2,C1-C2-C4-C5 -178°; C2-C4-C5-N6 -86°; C4-C5-N6-H20 59°; C4-C5-O7-H22 174°; C4-C5-P8-C9 -55°,1.4
3,C1-C2-C4-C5 -62°; C2-C4-C5-N6 -47°; C4-C5-N6-H20 58°; C4-C5-O7-H22 63°; C4-C5-P8-C9 69°,1.5
4,C1-C2-C4-C5 -149°; C2-C4-C5-N6 -156°; C4-C5-N6-H20 -71°; C4-C5-O7-H22 -162°; C4-C5-P8-C9 -168°,8.7

**CC(C)C[C@@](N)(O)[SiH3]**

conformer,shape,energy above the lowest (kJ/mol)
1,C1-C2-C4-C5 -171°; C2-C4-C5-N6 167°; C4-C5-N6-H18 169°; C4-C5-O7-H20 -51°,0.0
2,C1-C2-C4-C5 -66°; C2-C4-C5-N6 74°; C4-C5-N6-H18 171°; C4-C5-O7-H20 52°,2.9
3,C1-C2-C4-C5 -92°; C2-C4-C5-N6 177°; C4-C5-N6-H18 176°; C4-C5-O7-H20 -177°,3.6
4,C1-C2-C4-C5 -64°; C2-C4-C5-N6 -48°; C4-C5-N6-H18 -176°; C4-C5-O7-H20 180°,4.3
5,C1-C2-C4-C5 59°; C2-C4-C5-N6 -82°; C4-C5-N6-H18 58°; C4-C5-O7-H20 59°,8.1